# Bond dissociation enthalpy by substituent, calculated (isolated molecules, 298.15 K, from a machine-learned potential, ±0.5 kcal/mol)

{"substituent": "isopropyl", "molecule": "CC(C)c1cocc1CO", "product": "CC(C)c1co[c]c1CO + [H]", "bond_dissociation_enthalpy_kcal_per_mol": 119.2}
{"substituent": "cyclopropyl", "molecule": "OCc1cocc1C1CC1", "product": "OCc1[c]occ1C1CC1 + [H]", "bond_dissociation_enthalpy_kcal_per_mol": 119.3}
{"substituent": "tert-butyl", "molecule": "CC(C)(C)c1cocc1CO", "product": "CC(C)(C)c1co[c]c1CO + [H]", "bond_dissociation_enthalpy_kcal_per_mol": 119.3}
{"substituent": "ethyl", "molecule": "CCc1cocc1CO", "product": "CCc1co[c]c1CO + [H]", "bond_dissociation_enthalpy_kcal_per_mol": 119.3}
{"substituent": "mercapto", "molecule": "OCc1cocc1S", "product": "OCc1[c]occ1S + [H]", "bond_dissociation_enthalpy_kcal_per_mol": 119.4}
{"substituent": "dimethylamino", "molecule": "CN(C)c1cocc1CO", "product": "CN(C)c1co[c]c1CO + [H]", "bond_dissociation_enthalpy_kcal_per_mol": 119.5}
{"substituent": "phenyl", "molecule": "OCc1cocc1-c1ccccc1", "product": "OCc1[c]occ1-c1ccccc1 + [H]", "bond_dissociation_enthalpy_kcal_per_mol": 119.5}
{"substituent": "acetamido", "molecule": "CC(=O)Nc1cocc1CO", "product": "CC(=O)Nc1co[c]c1CO + [H]", "bond_dissociation_enthalpy_kcal_per_mol": 119.6}
{"substituent": "fluoro", "molecule": "OCc1cocc1F", "product": "OCc1[c]occ1F + [H]", "bond_dissociation_enthalpy_kcal_per_mol": 119.7}
{"substituent": "benzyl", "molecule": "OCc1cocc1Cc1ccccc1", "product": "OCc1[c]occ1Cc1ccccc1 + [H]", "bond_dissociation_enthalpy_kcal_per_mol": 119.7}
{"substituent": "aminomethyl", "molecule": "NCc1cocc1CO", "product": "NCc1co[c]c1CO + [H]", "bond_dissociation_enthalpy_kcal_per_mol": 119.9}
{"substituent": "H", "molecule": "OCc1ccoc1", "product": "OCc1[c]occ1 + [H]", "bond_dissociation_enthalpy_kcal_per_mol": 119.9}
{"substituent": "acetoxy", "molecule": "CC(=O)Oc1cocc1CO", "product": "CC(=O)Oc1co[c]c1CO + [H]", "bond_dissociation_enthalpy_kcal_per_mol": 120.0}
{"substituent": "hydroxymethyl", "molecule": "OCc1cocc1CO", "product": "OCc1[c]occ1CO + [H]", "bond_dissociation_enthalpy_kcal_per_mol": 120.1}
{"substituent": "chloro", "molecule": "OCc1cocc1Cl", "product": "OCc1[c]occ1Cl + [H]", "bond_dissociation_enthalpy_kcal_per_mol": 120.2}
{"substituent": "carbamoyl", "molecule": "NC(=O)c1cocc1CO", "product": "NC(=O)c1co[c]c1CO + [H]", "bond_dissociation_enthalpy_kcal_per_mol": 120.2}
{"substituent": "acetyl", "molecule": "CC(=O)c1cocc1CO", "product": "CC(=O)c1co[c]c1CO + [H]", "bond_dissociation_enthalpy_kcal_per_mol": 120.8}
{"substituent": "methylsulfonyl", "molecule": "CS(=O)(=O)c1cocc1CO", "product": "CS(=O)(=O)c1co[c]c1CO + [H]", "bond_dissociation_enthalpy_kcal_per_mol": 120.8}
{"substituent": "trifluoromethyl", "molecule": "OCc1cocc1C(F)(F)F", "product": "OCc1[c]occ1C(F)(F)F + [H]", "bond_dissociation_enthalpy_kcal_per_mol": 121.0}
{"substituent": "carboxy", "molecule": "O=C(O)c1cocc1CO", "product": "O=C(O)c1co[c]c1CO + [H]", "bond_dissociation_enthalpy_kcal_per_mol": 121.0}

{"substituent": "vinyl", "molecule": "C=CCC(Br)C=C", "product": "C=C[CH]C(Br)C=C + [H]", "bond_dissociation_enthalpy_kcal_per_mol": 85.1}
{"substituent": "cyano", "molecule": "C=CC(Br)CC#N", "product": "C=CC(Br)[CH]C#N + [H]", "bond_dissociation_enthalpy_kcal_per_mol": 92.5}
{"substituent": "methyl", "molecule": "C=CC(Br)CC", "product": "C=CC(Br)[CH]C + [H]", "bond_dissociation_enthalpy_kcal_per_mol": 95.5}
{"substituent": "benzyl", "molecule": "C=CC(Br)CCc1ccccc1", "product": "C=CC(Br)[CH]Cc1ccccc1 + [H]", "bond_dissociation_enthalpy_kcal_per_mol": 96.2}
{"substituent": "carboxymethyl", "molecule": "C=CC(Br)CCC(=O)O", "product": "C=CC(Br)[CH]CC(=O)O + [H]", "bond_dissociation_enthalpy_kcal_per_mol": 97.8}
{"substituent": "H", "molecule": "C=CC(C)Br", "product": "[CH2]C(Br)C=C + [H]", "bond_dissociation_enthalpy_kcal_per_mol": 99.6}

{"substituent": "carbamoyl", "molecule": "CN(C)c1cc2ccc(C(N)=O)cc2o1", "product": "CN(C)c1cc2ccc(C(N)=O)[c]c2o1 + [H]", "bond_dissociation_enthalpy_kcal_per_mol": 113.3}
{"substituent": "tert-butyl", "molecule": "CN(C)c1cc2ccc(C(C)(C)C)cc2o1", "product": "CN(C)c1cc2ccc(C(C)(C)C)[c]c2o1 + [H]", "bond_dissociation_enthalpy_kcal_per_mol": 113.5}
{"substituent": "dimethylamino", "molecule": "CN(C)c1ccc2cc(N(C)C)oc2c1", "product": "CN(C)c1[c]c2oc(N(C)C)cc2cc1 + [H]", "bond_dissociation_enthalpy_kcal_per_mol": 113.8}
{"substituent": "acetyl", "molecule": "CC(=O)c1ccc2cc(N(C)C)oc2c1", "product": "CC(=O)c1[c]c2oc(N(C)C)cc2cc1 + [H]", "bond_dissociation_enthalpy_kcal_per_mol": 114.2}
{"substituent": "methylthio", "molecule": "CSc1ccc2cc(N(C)C)oc2c1", "product": "CSc1[c]c2oc(N(C)C)cc2cc1 + [H]", "bond_dissociation_enthalpy_kcal_per_mol": 114.2}
{"substituent": "cyclopropyl", "molecule": "CN(C)c1cc2ccc(C3CC3)cc2o1", "product": "CN(C)c1cc2ccc(C3CC3)[c]c2o1 + [H]", "bond_dissociation_enthalpy_kcal_per_mol": 114.4}
{"substituent": "vinyl", "molecule": "C=Cc1ccc2cc(N(C)C)oc2c1", "product": "C=Cc1[c]c2oc(N(C)C)cc2cc1 + [H]", "bond_dissociation_enthalpy_kcal_per_mol": 114.5}
{"substituent": "aminomethyl", "molecule": "CN(C)c1cc2ccc(CN)cc2o1", "product": "CN(C)c1cc2ccc(CN)[c]c2o1 + [H]", "bond_dissociation_enthalpy_kcal_per_mol": 114.5}
{"substituent": "ethyl", "molecule": "CCc1ccc2cc(N(C)C)oc2c1", "product": "CCc1[c]c2oc(N(C)C)cc2cc1 + [H]", "bond_dissociation_enthalpy_kcal_per_mol": 114.6}
{"substituent": "methyl", "molecule": "Cc1ccc2cc(N(C)C)oc2c1", "product": "Cc1[c]c2oc(N(C)C)cc2cc1 + [H]", "bond_dissociation_enthalpy_kcal_per_mol": 114.6}
{"substituent": "H", "molecule": "CN(C)c1cc2ccccc2o1", "product": "CN(C)c1cc2ccc[c]c2o1 + [H]", "bond_dissociation_enthalpy_kcal_per_mol": 114.7}
{"substituent": "hydroxymethyl", "molecule": "CN(C)c1cc2ccc(CO)cc2o1", "product": "CN(C)c1cc2ccc(CO)[c]c2o1 + [H]", "bond_dissociation_enthalpy_kcal_per_mol": 114.8}
{"substituent": "methoxy", "molecule": "COc1ccc2cc(N(C)C)oc2c1", "product": "COc1[c]c2oc(N(C)C)cc2cc1 + [H]", "bond_dissociation_enthalpy_kcal_per_mol": 115.0}
{"substituent": "amino", "molecule": "CN(C)c1cc2ccc(N)cc2o1", "product": "CN(C)c1cc2ccc(N)[c]c2o1 + [H]", "bond_dissociation_enthalpy_kcal_per_mol": 115.5}
{"substituent": "acetoxy", "molecule": "CC(=O)Oc1ccc2cc(N(C)C)oc2c1", "product": "CC(=O)Oc1[c]c2oc(N(C)C)cc2cc1 + [H]", "bond_dissociation_enthalpy_kcal_per_mol": 115.5}
{"substituent": "hydroxy", "molecule": "CN(C)c1cc2ccc(O)cc2o1", "product": "CN(C)c1cc2ccc(O)[c]c2o1 + [H]", "bond_dissociation_enthalpy_kcal_per_mol": 115.8}
{"substituent": "bromo", "molecule": "CN(C)c1cc2ccc(Br)cc2o1", "product": "CN(C)c1cc2ccc(Br)[c]c2o1 + [H]", "bond_dissociation_enthalpy_kcal_per_mol": 116.0}
{"substituent": "ethynyl", "molecule": "C#Cc1ccc2cc(N(C)C)oc2c1", "product": "C#Cc1[c]c2oc(N(C)C)cc2cc1 + [H]", "bond_dissociation_enthalpy_kcal_per_mol": 116.0}
{"substituent": "methylsulfonyl", "molecule": "CN(C)c1cc2ccc(S(C)(=O)=O)cc2o1", "product": "CN(C)c1cc2ccc(S(C)(=O)=O)[c]c2o1 + [H]", "bond_dissociation_enthalpy_kcal_per_mol": 116.6}
{"substituent": "nitro", "molecule": "CN(C)c1cc2ccc([N+](=O)[O-])cc2o1", "product": "CN(C)c1cc2ccc([N+](=O)[O-])[c]c2o1 + [H]", "bond_dissociation_enthalpy_kcal_per_mol": 117.6}